Conformers of O=C(N[C@@H]1CCCSCC1)N[C@H]1C[C@@H]2CCC[C@H](/C=N\O)[C@H]21 (calculated, gas phase, atoms numbered as in the SMILES, hydrogens last, machine-learned potential, ±0.4 kJ/mol)

conformer,shape,relative energy (kJ/mol)
1,O1-C2-N3-C4 -11°; C2-N3-C4-C5 75°; O1-C2-N11-C12 -12°; C2-N11-C12-C13 76°; C17-C18-C19-N20 148°; C13 on C14 equatorial; C19 on C18 equatorial; C12 on C22 equatorial; hydrogen bond N11-H···O21 2.09 Å,0.00
2,O1-C2-N3-C4 -12°; C2-N3-C4-C5 -72°; O1-C2-N11-C12 -154°; C2-N11-C12-C13 167°; C17-C18-C19-N20 90°; C13 on C14 equatorial; C19 on C18 equatorial; C12 on C22 equatorial,1.29
3,O1-C2-N3-C4 10°; C2-N3-C4-C5 -83°; O1-C2-N11-C12 8°; C2-N11-C12-C13 -179°; C17-C18-C19-N20 79°; C13 on C14 equatorial; C19 on C18 equatorial; C12 on C22 equatorial,7.95
4,O1-C2-N3-C4 159°; C2-N3-C4-C5 -146°; O1-C2-N11-C12 -19°; C2-N11-C12-C13 145°; C17-C18-C19-N20 112°; C13 on C14 equatorial; C19 on C18 equatorial; C12 on C22 equatorial,8.82
5,O1-C2-N3-C4 -12°; C2-N3-C4-C5 -163°; O1-C2-N11-C12 -13°; C2-N11-C12-C13 75°; C17-C18-C19-N20 154°; hydrogen bond N11-H···O21 2.19 Å,10.78